Binding of pairs of molecules, calculated (gas phase, best geometry found, against the relaxed molecules far apart, from a machine-learned potential, ±0.004 eV)

| pair | energy gained on contact (eV) | closest contact |
| --- | --- | --- |
| C=CC(=O)OC with CC(=O)O (acetic acid) | 0.304 | O···H 1.81 Å |